Calculated positions (Å), relaxed positions (Å), forces (meV/Å, ±9) and work on the way back, half of force times distance (meV), distorted molecules. Atoms in the order of the SMILES, hydrogens last

CC(=O)C/C=C/c1cccc(N)c1

atom x y z x0 y0 z0 Fx Fy Fz work
C1 3.879 -0.186 -0.985 3.879 -0.186 -0.985 29 12 13 0
C2 3.624 0.115 0.468 3.624 0.115 0.468 -32 -52 -31 0
O3 4.135 1.052 1.037 4.135 1.052 1.037 27 43 29 0
C4 2.645 -0.802 1.187 2.645 -0.802 1.187 6 15 0 0
C5 1.253 -0.294 0.958 1.253 -0.294 0.958 65 8 22 0
C6 0.325 -0.955 0.258 0.325 -0.955 0.258 75 125 50 0
C7 -1.039 -0.498 -0.033 -1.039 -0.498 -0.033 -368 -1547 -490 0
C8 -1.942 -1.503 -0.536 -1.965 -1.421 -0.524 -2008 6611 988 300
C9 -3.267 -1.021 -0.800 -3.267 -1.021 -0.800 1166 -1194 62 0
C10 -3.661 0.293 -0.601 -3.661 0.293 -0.601 293 -170 44 0
C11 -2.743 1.231 -0.117 -2.743 1.231 -0.117 8 35 3 0
N12 -3.112 2.571 0.017 -3.112 2.571 0.017 -6 -50 27 0
C13 -1.439 0.827 0.158 -1.439 0.827 0.158 -160 -263 -110 0
H14 4.447 -1.115 -1.063 4.447 -1.115 -1.063 -4 -1 2 0
H15 4.442 0.622 -1.441 4.442 0.622 -1.441 -5 -5 -3 0
H16 2.935 -0.337 -1.508 2.935 -0.337 -1.508 -17 -2 -8 0
H17 2.895 -0.781 2.247 2.895 -0.781 2.247 -1 -2 11 0
H18 2.734 -1.821 0.810 2.734 -1.821 0.810 0 -5 -2 0
H19 1.034 0.681 1.381 1.034 0.681 1.381 -2 -11 -7 0
H20 0.576 -1.939 -0.126 0.576 -1.939 -0.126 8 9 9 0
H21 -1.666 -2.449 -0.680 -1.666 -2.449 -0.680 1041 -3557 -543 0
H22 -3.984 -1.739 -1.175 -3.984 -1.739 -1.175 -153 62 -33 0
H23 -4.672 0.604 -0.828 -4.672 0.604 -0.828 -4 -47 -12 0
H24 -4.095 2.713 0.176 -4.095 2.713 0.176 14 6 -14 0
H25 -2.556 3.088 0.678 -2.556 3.088 0.678 3 10 -6 0
H26 -0.726 1.562 0.506 -0.726 1.562 0.506 25 -30 -3 0

Sum of the work: 300 meV. Energy above the relaxed shape: 289 meV

O/C=C/C=C/C=C/c1cccs1

atom x y z x0 y0 z0 Fx Fy Fz work
O1 1.782 3.743 4.481 1.808 3.649 4.509 -1215 -3536 1009 165
C2 1.487 3.194 3.225 1.538 3.204 3.256 1286 2111 1539 67
C3 1.091 1.982 2.887 1.026 2.007 2.935 -1083 -1436 5004 137
C4 0.774 1.650 1.602 0.771 1.615 1.571 -887 -3352 -2887 105
C5 0.291 0.398 1.263 0.254 0.422 1.209 -145 760 -654 29
C6 0.041 0.010 -0.126 0.005 0.040 -0.157 -176 345 -209 12
C7 -0.500 -1.175 -0.519 -0.511 -1.154 -0.512 -111 192 -148 2
C8 -0.793 -1.612 -1.911 -0.783 -1.597 -1.861 704 650 2232 64
C9 -1.312 -2.841 -2.201 -1.312 -2.811 -2.231 770 3349 -3866 108
C10 -1.444 -2.839 -3.660 -1.463 -2.954 -3.634 -2509 -7824 2222 503
C11 -0.988 -1.879 -4.370 -1.047 -1.846 -4.316 1149 3973 -1415 -7
S12 -0.425 -0.629 -3.305 -0.470 -0.629 -3.256 60 -95 484 11
H13 1.567 2.986 5.177 1.571 2.966 5.142 692 2410 -2041 13
H14 1.730 3.941 2.496 1.790 3.944 2.510 -72 184 -435 -5
H15 0.787 1.212 3.766 0.789 1.298 3.722 896 1734 -2115 122
H16 1.003 2.288 0.774 1.017 2.335 0.796 132 577 -174 13
H17 0.006 -0.324 2.030 0.005 -0.301 1.979 251 193 -51 3
H18 0.267 0.777 -0.898 0.256 0.766 -0.925 -20 -604 527 -4
H19 -0.807 -1.893 0.261 -0.757 -1.871 0.265 268 300 -482 9
H20 -1.611 -3.581 -1.558 -1.580 -3.569 -1.510 -562 -1498 1361 15
H21 -1.833 -3.832 -4.084 -1.859 -3.834 -4.116 417 1755 174 -10
H22 -1.071 -1.680 -5.422 -1.046 -1.679 -5.379 156 -187 -75 0

Sum of the work: 1353 meV. Energy above the relaxed shape: 1381 meV

C=C[C@H](CF)N/C=C/CF

atom x y z x0 y0 z0 Fx Fy Fz work
C1 1.761 1.373 0.307 1.763 1.388 0.322 442 1049 706 14
C2 1.091 0.725 1.255 1.085 0.730 1.258 248 160 -691 -1
C3 0.421 -0.583 1.088 0.411 -0.600 1.051 313 -734 -2694 55
C4 1.216 -1.614 1.829 1.185 -1.638 1.837 -2518 -1031 704 54
F5 0.522 -2.867 1.758 0.554 -2.873 1.747 596 825 -5 7
N6 0.330 -1.007 -0.364 0.360 -1.016 -0.333 2135 -1043 3043 84
C7 -0.616 -0.512 -1.142 -0.598 -0.491 -1.178 -1671 1182 -2360 40
C8 -1.348 0.606 -0.958 -1.344 0.604 -0.976 -560 -1005 -1527 14
C9 -2.319 1.071 -2.013 -2.304 1.065 -2.004 1524 -575 311 15
F10 -1.816 2.241 -2.611 -1.859 2.249 -2.610 -479 -124 103 10
H11 1.850 1.012 -0.688 1.840 0.999 -0.683 -79 -380 -582 1
H12 2.254 2.336 0.515 2.236 2.334 0.540 -369 -616 -13 4
H13 1.006 1.113 2.236 0.999 1.140 2.258 46 554 847 17
H14 -0.596 -0.532 1.418 -0.606 -0.547 1.465 -644 -43 723 21
H15 1.247 -1.352 2.872 1.241 -1.362 2.888 181 65 429 3
H16 2.174 -1.775 1.449 2.189 -1.748 1.429 1470 -114 -748 17
H17 0.488 -2.002 -0.460 0.492 -2.007 -0.451 -34 212 -52 -1
H18 -0.701 -1.025 -2.114 -0.706 -1.044 -2.104 -119 118 527 2
H19 -1.241 1.173 -0.089 -1.238 1.200 -0.080 56 902 1193 18
H20 -2.409 0.318 -2.800 -2.420 0.324 -2.795 -27 107 54 1
H21 -3.283 1.258 -1.585 -3.282 1.294 -1.582 -513 491 31 9

Sum of the work: 380 meV. Energy above the relaxed shape: 380 meV